## Interaction energies (calculated, gas phase, molecules kept rigid in the shapes that they have in contact, zero with the same shapes far apart, machine-learned potential, ±0.4 kJ/mol)

### CCO and S, O···S

distance (Å): energy (kJ/mol)
- 3.04: -6
- 3.24: -14
- 3.44: -15
- 3.64: -14
- 3.84: -13
- 4.14: -9
- 4.44: -7
- 4.94: -4
- 5.44: -3
- 6.44: -1
- 7.44: -1
- 9.44: 0

### N#C[C@@H](O)S and C#C, S···C

- 3.30: -13
- 3.50: -19
- 3.70: -21
- 3.90: -20
- 4.10: -18
- 4.40: -14
- 4.70: -10
- 5.20: -6
- 5.70: -4
- 6.70: -1
- 7.70: -1
- 9.70: 0

### C=NC(=O)CBr and O, O···H

- 1.57: -12
- 1.77: -26
- 1.97: -29
- 2.17: -27
- 2.37: -24
- 2.67: -19
- 2.97: -14
- 3.47: -9
- 3.97: -6
- 4.97: -3
- 5.97: -1
- 7.97: -1

### CC/C=N/C and N, N···H

- 1.84: -8
- 2.04: -16
- 2.24: -18
- 2.44: -17
- 2.64: -15
- 2.94: -12
- 3.24: -9
- 3.74: -5
- 4.24: -3
- 5.24: -1
- 6.24: -1
- 8.24: 0

### C=C=CC(F)F and F, F···H

- 1.44: -2
- 1.64: -18
- 1.84: -21
- 2.04: -19
- 2.24: -16
- 2.54: -12
- 2.84: -9
- 3.34: -5
- 3.84: -3
- 4.84: -1
- 5.84: -1
- 7.84: 0

### CC#C[C@@H]1CO1 and CC(=O)O, O···H

- 1.38: -11
- 1.58: -38
- 1.78: -43
- 1.98: -40
- 2.18: -35
- 2.48: -26
- 2.78: -20
- 3.28: -12
- 3.78: -8
- 4.78: -3
- 5.78: -2
- 7.78: -1